Computed geometry (isolated molecules, Å, at the energy minimum):

C#C/C=C\CO[C@H](C=C)[C@@H]1CO1, C10H12O2

Rotational constants (GHz): 1.351, 0.646, 0.483

24
C10H12O2
C 0.04 -1.08 -3.41
C 0.11 0.80 3.78
C 0.45 -1.65 1.20
C 1.33 -0.68 0.48
C -0.73 2.08 0.28
H 0.29 -2.60 0.71
C 0.01 -0.22 3.13
H 0.54 2.00 -1.51
O 1.01 -0.60 -0.90
C -0.66 -0.32 -2.57
O -1.50 2.10 -0.93
H -1.13 1.44 1.06
H -0.31 -1.25 -4.42
H -1.59 0.14 -2.88
C -0.12 -1.43 2.39
H 0.19 1.68 4.36
H -1.02 -0.43 -0.48
H -0.36 3.04 0.60
C -0.26 -0.02 -1.16
H 0.97 -1.54 -3.10
C -0.22 1.47 -0.94
H 1.30 0.30 0.96
H 2.36 -1.03 0.50
H -0.73 -2.20 2.85

C#C/C=C\CO[C@H](C=C)CO, C9H12O2

Rotational constants (GHz): 1.821, 0.668, 0.543

23
C9H12O2
H -2.13 1.96 -0.01
H -0.11 -0.07 -1.17
H 0.19 -2.26 -0.30
C -2.43 -1.23 1.15
H 1.79 -2.73 0.50
O 2.72 1.71 -1.43
H -0.40 1.82 1.88
C -2.23 -2.31 1.66
C -1.83 1.05 0.50
C -0.47 1.05 1.11
O 0.52 1.41 0.15
C 1.62 -0.72 -0.12
H -3.67 0.13 0.06
H -0.24 0.08 1.56
H 0.89 1.74 -2.40
H 2.61 -0.43 0.23
C 0.82 0.36 -0.78
H 1.90 0.30 -2.63
C 1.57 1.04 -1.91
C 1.18 -1.97 0.03
H 2.43 2.28 -0.71
H -2.04 -3.25 2.11
C -2.69 0.03 0.53

C#C/C=C/CO[C@H](C=C)N(C)C, C10H15NO

Rotational constants (GHz): 1.475, 0.455, 0.414

27
C10H15NO
H -2.59 -2.02 0.40
C 1.10 -0.95 0.79
H -1.81 1.41 -0.67
C 2.20 2.15 2.73
H -0.56 -2.11 -0.54
C 1.24 -0.22 -2.42
H 3.27 3.58 4.14
N -1.93 -0.68 -1.05
C -2.72 -0.98 0.13
C 0.19 -1.00 -2.19
C 1.81 -0.02 1.72
H 2.61 -0.45 2.31
C 2.76 2.91 3.48
H -1.52 0.91 -2.35
H 0.71 1.70 1.25
H 1.83 -1.37 0.08
O 0.07 -0.27 0.12
H -0.20 -1.64 -2.97
H -3.16 0.87 -1.69
H 0.69 -1.79 1.37
H -2.44 -0.35 0.99
H 1.74 -0.22 -3.38
C 1.51 1.28 1.84
C -2.10 0.71 -1.46
C -0.56 -1.06 -0.89
H -3.77 -0.81 -0.09
H 1.63 0.43 -1.65

C#C/C=C\CO[C@H](C=C)N(C)C, C10H15NO

Rotational constants (GHz): 1.275, 0.671, 0.524

27
C10H15NO
H 0.88 -2.67 0.85
C 2.06 0.23 -2.51
C -3.07 -0.61 1.98
H -1.53 1.67 0.37
H -3.41 0.03 2.75
H 2.12 2.25 0.28
H 0.76 1.81 -2.04
H 2.41 -0.76 -2.28
H -0.56 2.54 1.55
H -3.02 -2.69 -0.52
H -0.73 -3.13 -1.05
H -0.66 0.05 -0.87
C -0.54 2.07 0.57
H -0.12 -1.29 1.36
C 0.40 0.18 -0.62
H 2.46 0.62 0.89
C -0.96 -2.47 -0.22
H -0.31 2.85 -0.17
C 0.21 -1.88 0.51
C 1.10 0.81 -1.79
C -2.68 -1.35 1.11
N 0.43 0.99 0.59
H 1.74 1.84 1.96
H 2.52 0.76 -3.34
C 1.76 1.46 0.94
C -2.24 -2.22 0.07
O 0.99 -1.07 -0.37